Computed geometry (isolated molecules, Å, at the energy minimum)

20
C7H11NO
H 0.7612 0.7594 -1.2614
H 1.6748 -0.8020 -3.0569
C 0.4844 0.1681 1.2649
H -0.3667 1.6758 3.2197
H -0.9388 1.2833 0.1985
C -0.9026 1.9504 2.3119
C 1.8172 -0.9088 -1.9691
C -0.4536 1.1161 1.1527
N 0.9376 -0.6773 0.2571
H -1.9697 1.8278 2.5028
C -1.4813 -1.5492 -0.9898
H 0.9433 -0.0264 2.2267
H -2.4160 -1.8565 -1.4345
C 0.7072 -0.3343 -1.1125
O 2.7954 -1.4489 -1.5168
H -0.7300 3.0121 2.1307
H -0.8426 -0.4786 -2.6786
H -1.2641 -1.8576 0.0229
H 1.8623 -1.0542 0.3988
C -0.6180 -0.7991 -1.6671
SMILES: C=C[C@H](C=O)N/C=C/C

27
C10H15NO
H 0.8208 2.2131 0.7777
H -0.1686 -0.4945 -0.2705
C -0.3706 -1.5098 2.3066
H -1.5716 0.6025 -4.2687
O 2.5534 -0.5080 3.8602
C -1.7296 1.1966 -2.0859
H 1.1383 1.2197 -3.2803
H 1.9375 -2.3758 3.4173
H -2.4519 1.9594 -1.8019
C 0.6186 1.1488 0.7896
H -1.0147 -0.9713 2.9913
N 0.9423 0.5400 1.9935
H 0.3014 -0.2915 -2.8707
H -2.1434 0.2123 -1.8630
H -0.1242 -3.1871 1.0553
C 0.2161 0.7958 -2.8875
C -0.7587 -2.6572 1.7547
H 1.4205 -1.3441 1.1742
H 1.6741 0.9823 2.5279
H -1.0711 2.2579 -3.8813
C 0.0652 0.5650 -0.2831
C 0.9828 -0.8886 2.0792
H -0.0287 2.3675 -1.4068
C -0.2914 1.3125 -1.5162
C -1.1271 1.2371 -3.5061
C 1.9029 -1.2925 3.2176
H -1.7225 -3.0903 1.9772
SMILES: C=C[C@H](C=O)N/C=C/C1CCC1

27
C10H15NO
C -3.4649 0.4266 -2.0652
H 2.7938 0.4135 0.4390
C 2.1439 1.8888 1.7666
H -3.6854 1.4599 -1.8013
H 0.1868 1.0104 0.6836
H -3.1776 -1.4529 -0.9842
H 3.1127 2.1750 2.2068
H -0.5326 -1.9135 -1.4863
H -3.4257 -0.1079 0.1475
C 2.0692 0.4587 1.2689
C 3.6946 -1.1382 2.3007
H -1.9179 -0.6163 -3.2060
C -2.0237 0.2829 -2.5979
N 0.7220 0.1719 0.8537
H 4.0012 -1.7897 3.1055
H 1.8676 -0.5869 3.1896
C 0.5209 -0.8809 -0.0322
H 4.3585 -1.0485 1.4508
C -1.5589 0.0016 -1.1462
O 1.2306 2.6711 1.6846
H -1.5736 1.1234 -3.1219
H -1.3363 0.9543 -0.6599
C -3.0295 -0.3844 -0.8271
H -4.2761 0.0345 -2.6737
C -0.4822 -0.9948 -0.9145
C 2.5406 -0.4765 2.3474
H 1.2422 -1.6821 0.0717
SMILES: C=C[C@H](C=O)N/C=C\C1CCC1

24
C8H13NO2
C 1.9896 0.1647 -0.8996
H 2.9873 0.0059 0.9492
O 1.5232 -2.8132 -2.5850
C 2.0360 -2.1535 -1.7170
H -3.0333 -0.0137 1.1326
C 2.8193 0.5874 0.0514
C -2.1875 1.9046 1.5643
C -0.9383 -0.0930 0.7343
C -1.0869 -0.6798 -0.4634
H -1.2815 2.3173 2.0221
C 1.2738 -1.1602 -0.8580
H 3.3433 1.5272 -0.0371
H 0.0535 0.1107 1.1215
H 1.8104 0.7572 -1.7892
H -3.0408 2.2339 2.1542
H -1.7355 2.0001 -0.3061
H -0.3144 -1.8196 -1.9708
N -0.0791 -1.0855 -1.3212
H 1.3349 -1.5517 0.1712
H -2.0824 -0.8545 -0.8544
C -2.1041 0.3829 1.5463
O -2.3747 2.4362 0.2657
H 3.1108 -2.2309 -1.4875
H -2.0236 0.0273 2.5765
SMILES: C=C[C@H](C=O)N/C=C/CCO